## Isomers of C5H8BrN3O, calculated (gas phase, 298.15 K, machine-learned potential, ±0.02 eV)

isomer	ΔH relative to the lowest isomer listed (eV)
N#CC[C@H](N)C(=O)NCBr	0.000
CC(=O)NC[C@](N)(Br)C#N	0.026
CC(=O)N[C@](N)(C#N)CBr	0.140
OCNc1c[nH]nc1CBr	1.019
COC[C@H](Br)c1cnn[nH]1	1.809